Computed forces (eV/Å, ±0.009) and positions (Å), distorted molecules. Atoms in the order of the SMILES, hydrogens last

CS(=O)(=O)CC(=S)CCl

Energy above the relaxed shape: 2.454 eV

| atom | Fx (eV/Å) | Fy (eV/Å) | Fz (eV/Å) | x (Å) | y (Å) | z (Å) |
| --- | --- | --- | --- | --- | --- | --- |
| C1 | 0.346 | -0.373 | -0.126 | -0.427 | -0.184 | -2.227 |
| S2 | 3.070 | -4.947 | 1.931 | -1.073 | -0.641 | -0.652 |
| O3 | -0.461 | -0.251 | 0.026 | -2.501 | -0.605 | -0.723 |
| O4 | -3.110 | 5.861 | -2.138 | -0.195 | -2.187 | -0.087 |
| C5 | 0.208 | -0.186 | 0.281 | -0.581 | 0.698 | 0.439 |
| C6 | 0.183 | -0.092 | 0.076 | 0.884 | 0.666 | 0.765 |
| S7 | -0.080 | 0.008 | -0.019 | 1.972 | 1.545 | -0.053 |
| C8 | 0.023 | -0.001 | 0.047 | 1.290 | -0.256 | 1.878 |
| Cl9 | -0.025 | 0.045 | 0.010 | 0.563 | 0.309 | 3.413 |
| H10 | 0.030 | -0.003 | 0.006 | -0.693 | -1.004 | -2.889 |
| H11 | -0.103 | 0.051 | 0.140 | -0.899 | 0.738 | -2.551 |
| H12 | -0.013 | -0.032 | 0.024 | 0.652 | -0.078 | -2.163 |
| H13 | -0.040 | -0.049 | -0.140 | -0.871 | 1.627 | -0.045 |
| H14 | 0.016 | -0.032 | -0.013 | -1.196 | 0.533 | 1.326 |
| H15 | -0.049 | -0.028 | -0.099 | 0.911 | -1.258 | 1.692 |
| H16 | 0.004 | 0.028 | -0.008 | 2.366 | -0.257 | 2.005 |

FC(F)(F)[C@H]1C=CCOO1

Energy above the relaxed shape: 0.862 eV

| atom | Fx (eV/Å) | Fy (eV/Å) | Fz (eV/Å) | x (Å) | y (Å) | z (Å) |
| --- | --- | --- | --- | --- | --- | --- |
| F1 | 0.625 | -0.444 | -0.098 | 0.122 | 2.444 | 1.777 |
| C2 | -0.115 | 0.244 | 3.704 | -0.489 | 1.343 | 1.309 |
| F3 | -2.158 | 0.773 | -2.707 | -1.296 | 1.726 | 0.432 |
| F4 | 0.721 | -0.004 | -0.758 | -1.258 | 0.896 | 2.391 |
| C5 | -1.110 | 0.706 | -2.064 | 0.430 | 0.230 | 0.916 |
| C6 | -0.775 | -1.990 | -1.656 | -0.334 | -0.948 | 0.455 |
| C7 | 2.336 | 3.710 | 0.664 | -0.298 | -1.386 | -0.834 |
| C8 | 1.263 | -0.971 | 6.162 | 0.478 | -0.522 | -1.903 |
| O9 | -0.448 | -0.072 | -0.663 | 0.586 | 0.792 | -1.359 |
| O10 | 1.290 | -0.017 | 1.120 | 1.288 | 0.674 | -0.130 |
| H11 | 1.426 | -0.515 | 0.736 | 0.963 | 0.060 | 1.806 |
| H12 | 0.232 | 0.260 | 0.313 | -0.954 | -1.526 | 1.129 |
| H13 | -1.264 | -2.048 | -0.425 | -0.712 | -2.252 | -1.187 |
| H14 | -2.572 | 0.547 | -4.126 | -0.041 | -0.444 | -2.731 |
| H15 | 0.546 | -0.176 | -0.202 | 1.454 | -0.936 | -2.075 |